Geometry and vibrations, computed (gas phase, Å, at the energy minimum):

CC(C)(CCl)[C@H]1CC[C@@H](/C=C/NC(=O)c2nnno2)S1, C12H17ClN4O2S:

Vibrational wavenumbers, cm⁻¹: 18, 21, 28, 50, 58, 63, 96, 112, 138, 170, 192, 202, 223, 233, 239, 261, 271, 291, 306, 329, 340, 378, 403, 419, 432, 470, 486, 505, 561, 588, 602, 649, 694, 697, 704, 721, 778, 784, 802, 844, 852, 872, 914, 928, 943, 962, 976, 982, 983, 1007, 1019, 1045, 1063, 1073, 1092, 1135, 1144, 1155, 1166, 1189, 1224, 1231, 1246, 1262, 1284, 1294, 1296, 1315, 1322, 1337, 1356, 1374, 1384, 1400, 1414, 1420, 1421, 1482, 1486, 1490, 1499, 1506, 1512, 1520, 1540, 1582, 1729, 1778, 3030, 3035, 3050, 3052, 3055, 3083, 3089, 3097, 3103, 3109, 3111, 3120, 3125, 3144, 3146, 3220, 3597
Zero-point energy: 183.7 kcal/mol
Entropy at 298.15 K (vibrations below 60 cm^-1 counted as 60): 617.9 J/(mol K)
Rotational constants (GHz): 1.012, 0.076, 0.074

37
CC(C)(CCl)[C@H]1CC[C@@H](/C=C/NC(=O)c2nnno2)S1
H 2.7389 4.6577 -0.3300
H 2.0379 1.9251 2.0164
C 1.4153 1.8097 1.1310
N -3.3934 -6.1881 -2.9841
H -1.0168 1.4292 -0.2971
C 1.2737 2.6431 -1.2824
O -3.4314 -6.5612 -0.8620
N -3.7232 -7.0659 -2.1585
N -1.9671 -3.3249 -0.4086
C -0.4276 -0.1736 0.9957
H -0.6076 -0.4906 2.0241
H 1.2433 4.5525 0.6054
C -0.9851 1.2271 0.7744
S 1.3766 0.0136 0.7517
C -0.0357 2.1877 1.4769
C -2.9317 -5.3675 -1.1021
O -2.6077 -4.8393 1.1860
C -1.4768 -2.3541 0.4674
N -2.8778 -5.0727 -2.3640
C 3.4785 2.0650 -0.2732
H -1.5538 -2.6314 1.5086
H -2.0018 1.3006 1.1623
C -2.4898 -4.4944 0.0321
C 2.2148 4.0953 0.4390
C -0.9571 -1.1967 0.0552
H 0.3038 3.1238 -1.1478
H 4.0799 2.0259 0.6341
Cl 3.1424 4.3401 1.9508
H 1.8125 3.1872 -2.0589
H 3.9993 2.6882 -1.0015
H -0.2501 3.2242 1.2168
H 3.4017 1.0588 -0.6831
H -0.1712 2.0961 2.5553
C 2.0886 2.6313 0.0107
H -0.8838 -0.9722 -1.0044
H -1.9303 -3.1735 -1.4049
H 1.1126 1.6239 -1.6313

CC(C)(CCl)[C@H]1CCNC[C@@H]1C(F)(F)F, C10H17ClF3N:

Vibrational wavenumbers, cm⁻¹: 54, 68, 105, 113, 139, 167, 213, 218, 242, 251, 258, 281, 290, 338, 353, 378, 392, 416, 448, 462, 500, 514, 560, 570, 588, 707, 751, 787, 820, 825, 881, 906, 929, 931, 957, 970, 995, 1026, 1034, 1058, 1088, 1102, 1115, 1142, 1169, 1180, 1196, 1208, 1216, 1257, 1272, 1278, 1291, 1296, 1321, 1339, 1346, 1356, 1370, 1397, 1402, 1410, 1432, 1444, 1478, 1491, 1494, 1502, 1508, 1514, 1516, 1520, 1530, 2941, 2942, 3029, 3037, 3044, 3046, 3070, 3086, 3093, 3102, 3117, 3125, 3131, 3147, 3154, 3202, 3541
Zero-point energy: 169.4 kcal/mol
Entropy at 298.15 K (vibrations below 60 cm^-1 counted as 60): 503.8 J/(mol K)
Rotational constants (GHz): 0.693, 0.422, 0.323

32
CC(C)(CCl)[C@H]1CCNC[C@@H]1C(F)(F)F
H 3.3332 -2.0421 0.4529
H -2.0879 -1.4804 0.0858
C 0.1601 0.1720 0.2634
H -0.9318 2.6776 -0.1541
H 0.0717 -0.3866 2.3501
C -2.2059 -0.5328 -0.4411
H -0.1489 -1.7416 1.2386
C -1.9347 0.7634 1.5908
H -1.9529 -0.6860 -1.4867
H 2.8153 0.1621 -0.4929
N 2.3730 -1.7454 0.3469
H 0.3075 -1.3703 -1.2697
H 0.7154 1.0859 0.4977
H -2.6104 2.2116 -0.4141
C 1.8762 -1.1749 1.5849
H 2.4307 -0.2696 1.8771
H -3.2605 -0.2564 -0.3962
C 2.2846 -0.7751 -0.7252
H 2.7369 -1.2049 -1.6136
C 0.4126 -0.8205 1.4136
H -1.9350 -0.1534 2.1713
H 1.9877 -1.9068 2.3842
C -1.3489 0.5724 0.1860
C -1.5751 1.8958 -0.5538
Cl -1.0753 1.9904 2.5749
H -1.4021 1.8186 -1.6191
C 0.7795 0.4212 -2.2632
F -0.4078 0.3876 -2.8891
H -2.9576 1.1196 1.5024
F 1.6691 0.0016 -3.1775
C 0.8121 -0.4376 -1.0089
F 1.0690 1.7046 -2.0151

CC(C)(CCl)[C@H]1CS[C@H](S(C)(=O)=O)CC[C@H]1F, C11H20ClFO2S2:

Vibrational wavenumbers, cm⁻¹: 31, 43, 56, 71, 105, 115, 149, 170, 184, 185, 206, 211, 228, 249, 252, 266, 299, 304, 306, 322, 336, 355, 364, 394, 413, 488, 498, 508, 537, 604, 664, 666, 749, 767, 771, 785, 817, 827, 888, 897, 906, 930, 949, 963, 974, 985, 989, 1028, 1037, 1054, 1081, 1124, 1132, 1152, 1178, 1181, 1202, 1206, 1231, 1260, 1275, 1276, 1289, 1320, 1327, 1344, 1348, 1350, 1373, 1381, 1402, 1407, 1408, 1418, 1429, 1457, 1464, 1466, 1487, 1493, 1496, 1498, 1511, 1517, 1521, 3037, 3040, 3049, 3054, 3062, 3064, 3069, 3078, 3086, 3101, 3108, 3112, 3117, 3122, 3124, 3134, 3135, 3145, 3168, 3185
Zero-point energy: 192.8 kcal/mol
Entropy at 298.15 K (vibrations below 60 cm^-1 counted as 60): 585.3 J/(mol K)
Rotational constants (GHz): 0.779, 0.178, 0.170

37
CC(C)(CCl)[C@H]1CS[C@H](S(C)(=O)=O)CC[C@H]1F
H -1.4646 0.2968 -1.2992
O 3.0015 -3.6093 0.9711
S 1.2903 -0.7261 -1.5003
C -0.9516 0.5950 -0.3810
H -3.4148 2.8510 0.6397
H 4.1796 -1.0526 -1.1187
H -2.2833 -0.4302 0.9472
H 5.1509 -2.3669 -0.3897
S 2.9011 -2.8215 -0.2235
C -2.9871 1.8589 0.5188
H 1.7236 -1.0837 0.8121
H -2.0267 3.8535 -0.9499
H 0.3066 -3.5300 -0.2669
H 4.3383 -1.1828 0.6687
H -2.1055 2.4624 -2.0337
C 1.4809 -1.7463 -0.0196
H -1.2740 3.5865 1.4355
H -1.2940 -1.9363 -0.9848
O 2.7910 -3.4675 -1.4992
C -0.7760 2.6577 1.1527
H 1.1173 0.9447 0.1904
C -1.5527 2.9049 -1.2058
H -0.7087 2.0187 2.0311
Cl -4.0738 0.9842 -0.6048
C 4.2821 -1.7233 -0.2719
C 0.5383 0.7167 -0.7034
H 0.7001 1.5248 -1.4136
H -1.8320 -2.5851 0.5480
F -0.4666 -0.3620 1.7702
H -3.0442 1.3411 1.4722
H -0.5439 3.1309 -1.5454
H 0.2342 2.9165 0.8385
C -1.0778 -1.9499 0.0829
C -1.2531 -0.5269 0.6155
C -1.5482 1.9802 0.0145
C 0.2736 -2.6163 0.3289
H 0.3692 -2.9081 1.3731

CC(C)(CCl)[C@H]1CS[C@H](S(C)(=O)=O)CC[C@@H]1F, C11H20ClFO2S2:

Vibrational wavenumbers, cm⁻¹: 18, 38, 48, 70, 94, 121, 162, 176, 181, 200, 220, 232, 250, 259, 268, 303, 311, 317, 332, 355, 363, 378, 384, 409, 433, 463, 501, 508, 528, 575, 620, 677, 694, 726, 747, 780, 785, 863, 872, 909, 913, 929, 959, 968, 974, 978, 988, 1025, 1042, 1050, 1104, 1120, 1139, 1150, 1169, 1182, 1200, 1217, 1248, 1253, 1272, 1283, 1295, 1302, 1323, 1328, 1348, 1350, 1357, 1368, 1395, 1406, 1409, 1421, 1432, 1455, 1464, 1468, 1486, 1487, 1492, 1502, 1509, 1515, 1517, 3032, 3035, 3040, 3040, 3048, 3061, 3064, 3065, 3083, 3091, 3095, 3105, 3114, 3118, 3122, 3140, 3143, 3146, 3167, 3188
Zero-point energy: 192.8 kcal/mol
Entropy at 298.15 K (vibrations below 60 cm^-1 counted as 60): 578.4 J/(mol K)
Rotational constants (GHz): 0.622, 0.204, 0.189

37
CC(C)(CCl)[C@H]1CS[C@H](S(C)(=O)=O)CC[C@@H]1F
H -0.9277 3.3602 1.2171
C -1.9471 1.8537 -0.8008
H -2.6818 3.2891 1.3841
H -0.0242 -1.5445 0.6906
C 1.3921 -3.7598 -2.0450
H -3.3047 -0.1211 0.3395
C -0.6168 -0.7909 0.1797
S -0.0532 -0.7679 -1.5513
H -1.6272 -1.1901 0.1233
Cl -3.2228 0.0892 2.6655
H 2.7685 0.9133 1.2876
H 1.7164 -4.7600 -1.7663
C 1.9842 0.3401 0.7935
C -0.5990 0.5308 0.9507
H 1.7347 -3.5192 -3.0477
C -3.1291 0.7259 0.9965
S 2.1896 -2.6915 -0.8875
H 1.8354 -0.5628 1.3852
H 2.0711 -0.9965 -2.4499
H 0.3159 -3.6593 -1.9554
F 0.8987 2.0431 1.9741
H 0.7708 1.9198 -0.0184
C 0.7522 1.2381 0.8361
C 2.4976 0.0108 -0.6073
H -0.6695 0.2455 2.0051
H -3.9599 1.4193 0.8897
C -1.7574 2.7249 1.5175
H 2.5086 0.9258 -1.2033
H -1.6400 2.4976 2.5748
H -2.7764 2.5536 -0.9141
O 3.6067 -2.7987 -1.0899
H -2.1374 1.0006 -1.4514
C -1.8188 1.4504 0.6723
H -1.0453 2.3488 -1.1576
O 1.6435 -2.9539 0.4157
H 3.5303 -0.3347 -0.5374
C 1.7223 -1.0297 -1.4150